## Calculated geometry of C=C[C@H]1CCC[C@H](C(=O)O)C1, C9H14O2 (isolated molecules, Å, at the energy minimum)

25
C=C[C@H]1CCC[C@H](C(=O)O)C1 C9H14O2
H 0.98 0.36 1.03
H 1.11 -0.44 -1.91
O -1.24 0.89 2.17
C -1.61 -0.17 0.02
H -1.44 -0.23 -2.11
H -2.25 1.21 -1.53
H -0.08 2.07 -0.64
H 2.87 -0.56 2.19
H 2.02 0.85 -1.15
C 0.92 -0.39 0.23
C 1.07 0.32 -1.12
C -1.83 0.83 1.13
C 2.91 -1.34 1.44
H 3.69 -2.08 1.53
C -0.09 1.27 -1.39
C -1.42 0.53 -1.33
C 2.03 -1.37 0.44
O -2.84 1.69 0.84
H -2.53 -0.75 -0.03
H -0.55 -1.53 1.32
H 0.03 1.75 -2.36
H -0.46 -1.91 -0.40
H 2.10 -2.17 -0.30
H -2.93 2.26 1.61
C -0.44 -1.09 0.33

Rotational constants (GHz): 1.793, 0.784, 0.640